**Calculated bond dissociation enthalpy by substituent (isolated molecules, 298.15 K, ±0.5 kcal/mol)**

{"substituent": "hydroxymethyl", "molecule": "CC(C)(C)C1CCN(CO)C1", "product": "CC(C)(C)[C]1CCN(CO)C1 + [H]", "bond_dissociation_enthalpy_kcal_per_mol": 95.4}
{"substituent": "methoxy", "molecule": "CON1CCC(C(C)(C)C)C1", "product": "CON1CC[C](C(C)(C)C)C1 + [H]", "bond_dissociation_enthalpy_kcal_per_mol": 95.6}
{"substituent": "benzyl", "molecule": "CC(C)(C)C1CCN(Cc2ccccc2)C1", "product": "CC(C)(C)[C]1CCN(Cc2ccccc2)C1 + [H]", "bond_dissociation_enthalpy_kcal_per_mol": 95.9}
{"substituent": "carbamoyl", "molecule": "CC(C)(C)C1CCN(C(N)=O)C1", "product": "CC(C)(C)[C]1CCN(C(N)=O)C1 + [H]", "bond_dissociation_enthalpy_kcal_per_mol": 96.4}
{"substituent": "methoxycarbonyl", "molecule": "COC(=O)N1CCC(C(C)(C)C)C1", "product": "COC(=O)N1CC[C](C(C)(C)C)C1 + [H]", "bond_dissociation_enthalpy_kcal_per_mol": 96.5}

{"substituent": "mercapto", "molecule": "CC(=O)Oc1cnccc1S", "product": "CC(=O)Oc1cnc[c]c1S + [H]", "bond_dissociation_enthalpy_kcal_per_mol": 113.2}
{"substituent": "methylthio", "molecule": "CSc1ccncc1OC(C)=O", "product": "CSc1[c]cncc1OC(C)=O + [H]", "bond_dissociation_enthalpy_kcal_per_mol": 113.3}
{"substituent": "cyclopropyl", "molecule": "CC(=O)Oc1cnccc1C1CC1", "product": "CC(=O)Oc1cnc[c]c1C1CC1 + [H]", "bond_dissociation_enthalpy_kcal_per_mol": 113.4}
{"substituent": "methylsulfonyl", "molecule": "CC(=O)Oc1cnccc1S(C)(=O)=O", "product": "CC(=O)Oc1cnc[c]c1S(C)(=O)=O + [H]", "bond_dissociation_enthalpy_kcal_per_mol": 114.3}
{"substituent": "nitro", "molecule": "CC(=O)Oc1cnccc1[N+](=O)[O-]", "product": "CC(=O)Oc1cnc[c]c1[N+](=O)[O-] + [H]", "bond_dissociation_enthalpy_kcal_per_mol": 115.2}

{"substituent": "amino", "molecule": "CSCSCN", "product": "CSC[S] + [CH2]N", "bond_dissociation_enthalpy_kcal_per_mol": 68.7}
{"substituent": "acetyl", "molecule": "CSCSCC(C)=O", "product": "CSC[S] + [CH2]C(C)=O", "bond_dissociation_enthalpy_kcal_per_mol": 69.0}
{"substituent": "chloro", "molecule": "CSCSCCl", "product": "CSC[S] + [CH2]Cl", "bond_dissociation_enthalpy_kcal_per_mol": 72.4}
{"substituent": "aminomethyl", "molecule": "CSCSCCN", "product": "CSC[S] + [CH2]CN", "bond_dissociation_enthalpy_kcal_per_mol": 75.5}
{"substituent": "methylsulfonyl", "molecule": "CSCSCS(C)(=O)=O", "product": "CSC[S] + [CH2]S(C)(=O)=O", "bond_dissociation_enthalpy_kcal_per_mol": 78.1}